# Reaction energies (computed, isolated molecules, 298.15 K, ±0.03 eV)

reaction	type	reaction enthalpy (eV)	Gibbs energy of reaction (eV)
CCNC(=O)NCCl + chlorine, ClCl → CCNC(=O)NC(Cl)Cl + hydrogen chloride, Cl	chlorination of a saturated carbon	-1.129	-1.090
CCNC(=O)NCCl + water, O → ethylamine, CCN + O=C(O)NCCl	hydrolysis of the C(=O)-N bond	0.203	0.163
CCNC(=O)NCCl + water, O → CCNC(=O)O + NCCl	hydrolysis of the C(=O)-N bond	-0.012	-0.063
CCNC(=O)NCCl + water, O → CCNC(=O)NCO + hydrogen chloride, Cl	exchange of chlorine for hydroxyl	0.021	0.075
CCNC(=O)NCO + water, O → ethylamine, CCN + O=C(O)NCO	hydrolysis of the C(=O)-N bond	0.224	0.167
CCNC(=O)NCO + chlorine, ClCl → O=C(NCO)NCCCl + hydrogen chloride, Cl	chlorination of a saturated carbon	-1.280	-1.244
CCNC(=O)NCO + methane, C → ethane, CC + CNC(=O)NCO	exchange of groups with methane	0.206	0.159
CCNC(=O)NCO + chlorine, ClCl → CC(Cl)NC(=O)NCO + hydrogen chloride, Cl	chlorination of a saturated carbon	-1.342	-1.314
CCNC(=O)N[N+](=O)[O-] + chlorine, ClCl → O=C(NCCCl)N[N+](=O)[O-] + hydrogen chloride, Cl	chlorination of a saturated carbon	-1.221	-1.194
CCNC(=O)N[N+](=O)[O-] + chlorine, ClCl → CC(Cl)NC(=O)N[N+](=O)[O-] + hydrogen chloride, Cl	chlorination of a saturated carbon	-1.324	-1.285
CCNC(=O)N[N+](=O)[O-] + water, O → CCNC(=O)O + N[N+](=O)[O-]	hydrolysis of the C(=O)-N bond	-0.127	-0.191
CN(C)NC(=O)NC1CC1 + chlorine, ClCl → CN(C)NC(=O)NC1(Cl)CC1 + hydrogen chloride, Cl	chlorination of a saturated carbon	-1.329	-1.283
CN(C)NC(=O)NC1CC1 + hydrogen, [H][H] → CC(C)NC(=O)NN(C)C	opening of the three-membered ring with hydrogen	-1.744	-1.403
CN(C)NC(=O)NC1CC1 + hydrogen, [H][H] → CCCNC(=O)NN(C)C	opening of the three-membered ring with hydrogen	-1.629	-1.293
CN(C)NC(=O)NC1CC1 + chlorine, ClCl → CN(CCl)NC(=O)NC1CC1 + hydrogen chloride, Cl	chlorination of a saturated carbon	-1.413	-1.382
CN(C)NC(=O)NCC(=O)O + methane, C → acetic acid, CC(=O)O + CNC(=O)NN(C)C	exchange of groups with methane	0.184	0.012
CN(C)NC(=O)NCC(=O)O + methylamine, CN → CNC(=O)CNC(=O)NN(C)C + water, O	condensation of the acid with methylamine	-0.279	-0.264
CN(C)NC(=O)NCC(=O)O + water, O → CN(C)NC(=O)O + glycine, NCC(=O)O	hydrolysis of the C(=O)-N bond	0.328	0.241
CN(C)NC(=O)NCC(=O)O + methanol, CO → COC(=O)CNC(=O)NN(C)C + water, O	esterification with methanol	-0.221	-0.161
CN(C)NC(N)=O + water, O → CN(C)N + NC(=O)O	hydrolysis of the C(=O)-N bond	0.225	0.162
CN(C)NC(N)=O + chlorine, ClCl → CN(CCl)NC(N)=O + hydrogen chloride, Cl	chlorination of a saturated carbon	-1.408	-1.385
CN(C)NC(N)=O + water, O → CN(C)NC(=O)O + ammonia, N	hydrolysis of the C(=O)-N bond	0.118	0.125